Calculated bonds broken and formed (gas phase, 298.15 K, bond dissociation enthalpies in kJ/mol, ±1.9 kJ/mol)

O=C=CC=CB(O)O + hydrogen ([H][H]) → ketene (C=C=O) + C=CB(O)O; broken C-C in O=C=CC=CB(O)O 446.1, H-H in hydrogen ([H][H]) 435.4; formed C-H in ketene (C=C=O) 443.3, C-H in C=CB(O)O 451.8; ΔH 881.5 - 895.1 = -13.6 kJ/mol